Conformers (calculated, isolated molecules, atoms numbered as in the SMILES, hydrogens last, ±0.1 kcal/mol):

C=C(C)/C=N/CBr:

{"conformer": "1", "shape": "C1-C2-C4-N5 -180°; C4-N5-C6-Br7 -110°", "delta_e_kcal_per_mol": 0.00}
{"conformer": "2", "shape": "C1-C2-C4-N5 180°; C4-N5-C6-Br7 -179°", "delta_e_kcal_per_mol": 2.73}
{"conformer": "3", "shape": "C1-C2-C4-N5 -4°; C4-N5-C6-Br7 -109°", "delta_e_kcal_per_mol": 3.74}

15
C=C(C)/C=N/CBr conformer 1, 0.00 kcal/mol
C 0.3010 2.2659 -0.1820
C 0.1298 1.0462 0.3451
C -0.0460 0.7871 1.8074
C 0.1089 -0.1005 -0.5611
N -0.0573 -1.2906 -0.1305
C -0.0595 -2.3180 -1.1271
Br -1.8646 -3.0367 -1.3143
H 0.4248 2.3969 -1.2484
H 0.3214 3.1515 0.4366
H 0.7691 0.1704 2.1841
H -0.9644 0.2307 1.9860
H -0.0740 1.7212 2.3632
H 0.2382 0.1141 -1.6279
H 0.5459 -3.1577 -0.8070
H 0.2267 -1.9807 -2.1240

15
C=C(C)/C=N/CBr conformer 2, 2.73 kcal/mol
C -0.7523 -2.1985 -0.0460
C -0.4625 -0.9585 0.3701
C -0.7605 -0.4499 1.7443
C 0.1838 -0.0435 -0.5709
N 0.4820 1.1499 -0.2348
C 1.1113 1.9455 -1.2550
Br 1.5182 3.7218 -0.5841
H -0.5150 -2.5176 -1.0522
H -1.2301 -2.9152 0.6063
H -1.4126 0.4208 1.6942
H -1.2356 -1.2218 2.3450
H 0.1552 -0.1230 2.2349
H 0.3926 -0.4431 -1.5703
H 2.0647 1.5303 -1.5708
H 0.4606 2.1028 -2.1109

15
C=C(C)/C=N/CBr conformer 3, 3.74 kcal/mol
C 1.3342 -0.7282 -1.3255
C 0.1612 -0.7894 -0.6862
C -0.8801 -1.8321 -0.9644
C -0.1858 0.2039 0.3459
N 0.6221 1.1079 0.7411
C 0.1216 1.9956 1.7442
Br -0.1729 3.7597 0.9619
H 2.0441 0.0504 -1.0890
H 1.5895 -1.4507 -2.0873
H -1.8159 -1.3704 -1.2829
H -1.0978 -2.4154 -0.0684
H -0.5514 -2.5134 -1.7449
H -1.1960 0.1307 0.7675
H 0.8650 2.1522 2.5172
H -0.8377 1.6994 2.1707

C=C(C)/C=N\CBr:

{"conformer": "1", "shape": "C1-C2-C4-N5 50°; C4-N5-C6-Br7 -104°", "delta_e_kcal_per_mol": 0.00}
{"conformer": "2", "shape": "C1-C2-C4-N5 174°; C4-N5-C6-Br7 -88°", "delta_e_kcal_per_mol": 0.55}
{"conformer": "3", "shape": "C1-C2-C4-N5 -47°; C4-N5-C6-Br7 -138°", "delta_e_kcal_per_mol": 0.99}
{"conformer": "4", "shape": "C1-C2-C4-N5 -72°; C4-N5-C6-Br7 -91°", "delta_e_kcal_per_mol": 1.23}
{"conformer": "5", "shape": "C1-C2-C4-N5 -180°; C4-N5-C6-Br7 180°", "delta_e_kcal_per_mol": 2.03}

15
C=C(C)/C=N\CBr conformer 1, 0.00 kcal/mol
C -0.1551 -0.7628 -1.2830
C 0.3380 0.2887 -0.6208
C 1.6768 0.8924 -0.9335
C -0.4386 1.0074 0.4172
N -1.0834 0.5680 1.4297
C -1.0844 -0.8398 1.7076
Br -2.7961 -1.6111 1.1708
H -1.1377 -1.1595 -1.0720
H 0.4171 -1.2291 -2.0736
H 2.3436 0.8284 -0.0728
H 1.5738 1.9501 -1.1805
H 2.1457 0.3856 -1.7735
H -0.4308 2.0924 0.3141
H -0.3233 -1.4196 1.1906
H -1.0455 -0.9911 2.7796

15
C=C(C)/C=N\CBr conformer 2, 0.55 kcal/mol
C -1.9805 0.7129 0.8303
C -0.7746 0.2801 0.4299
C 0.4778 0.8848 0.9975
C -0.8006 -0.8007 -0.5776
N 0.0979 -1.3993 -1.2632
C 1.4924 -1.0978 -1.1272
Br 1.9867 0.3731 -2.3215
H -2.8901 0.2799 0.4375
H -2.0789 1.5112 1.5522
H 1.0472 0.1507 1.5678
H 1.1231 1.2833 0.2166
H 0.2153 1.6968 1.6721
H -1.8135 -1.1403 -0.7886
H 2.0747 -1.9367 -1.4866
H 1.8231 -0.7980 -0.1393

15
C=C(C)/C=N\CBr conformer 3, 0.99 kcal/mol
C -1.3893 0.4713 0.5073
C -0.2552 -0.2014 0.7269
C -0.2150 -1.5062 1.4672
C 1.0668 0.3351 0.3281
N 1.4400 0.8651 -0.7716
C 0.5191 0.9719 -1.8618
Br 1.4424 0.5137 -3.5183
H -2.3392 0.0828 0.8475
H -1.3922 1.4351 0.0186
H -1.2130 -1.8133 1.7699
H 0.2189 -2.2911 0.8474
H 0.4069 -1.4203 2.3594
H 1.8445 0.2430 1.0855
H -0.3420 0.3101 -1.8174
H 0.2073 2.0039 -1.9888

15
C=C(C)/C=N\CBr conformer 4, 1.23 kcal/mol
C -0.3255 1.6776 -0.2420
C 0.3774 0.5596 -0.4342
C 1.8379 0.4337 -0.1132
C -0.2342 -0.6489 -1.0478
N -1.0830 -1.4598 -0.5454
C -1.5697 -1.2013 0.7853
Br -0.4301 -2.1274 2.0749
H 0.1410 2.5614 0.1711
H -1.3718 1.7397 -0.5075
H 2.2337 1.3736 0.2645
H 1.9948 -0.3436 0.6352
H 2.4038 0.1478 -1.0013
H 0.1328 -0.9086 -2.0403
H -1.5567 -0.1611 1.0933
H -2.5505 -1.6425 0.9074

CN[C@H](Cc1csc(N(C)C)n1)Cc1nnsn1:

{"conformer": "1", "shape": "C1-N2-C3-C4 -174°; N2-C3-C4-C5 -73°; C3-C4-C5-C6 -131°; S7-C8-N9-C10 -166°; N2-C3-C13-C14 55°; hydrogen bond N2-H···N12 2.27 Å", "delta_e_kcal_per_mol": 0.00}
{"conformer": "2", "shape": "C1-N2-C3-C4 -66°; N2-C3-C4-C5 -61°; C3-C4-C5-C6 -107°; S7-C8-N9-C10 19°; N2-C3-C13-C14 -172°", "delta_e_kcal_per_mol": 0.67}
{"conformer": "3", "shape": "C1-N2-C3-C4 -158°; N2-C3-C4-C5 72°; C3-C4-C5-C6 114°; S7-C8-N9-C10 -165°; N2-C3-C13-C14 -168°; hydrogen bond N2-H···N12 2.15 Å", "delta_e_kcal_per_mol": 0.78}
{"conformer": "4", "shape": "C1-N2-C3-C4 -173°; N2-C3-C4-C5 -177°; C3-C4-C5-C6 -96°; S7-C8-N9-C10 166°; N2-C3-C13-C14 68°", "delta_e_kcal_per_mol": 0.92}
{"conformer": "5", "shape": "C1-N2-C3-C4 -176°; N2-C3-C4-C5 -75°; C3-C4-C5-C6 -125°; S7-C8-N9-C10 165°; N2-C3-C13-C14 -179°; hydrogen bond N2-H···N12 2.22 Å", "delta_e_kcal_per_mol": 1.45}

OB(O)[C@H](Cc1ccccc1)Cn1cccc1CO[C@@H]1CCO1:

{"conformer": "1", "shape": "H24-O1-B2-O3 -173°; O1-B2-O3-H25 -174°; O1-B2-C4-C5 -72°; B2-C4-C5-C6 66°; C4-C5-C6-C7 -109°; hydrogen bond O3-H···O19 1.84 Å", "delta_e_kcal_per_mol": 0.00}
{"conformer": "2", "shape": "H24-O1-B2-O3 173°; O1-B2-O3-H25 -1°; O1-B2-C4-C5 -144°; B2-C4-C5-C6 67°; C4-C5-C6-C7 81°", "delta_e_kcal_per_mol": 1.66}
{"conformer": "3", "shape": "H24-O1-B2-O3 2°; O1-B2-O3-H25 0°; O1-B2-C4-C5 -125°; B2-C4-C5-C6 61°; C4-C5-C6-C7 -102°", "delta_e_kcal_per_mol": 2.02}
{"conformer": "4", "shape": "H24-O1-B2-O3 1°; O1-B2-O3-H25 0°; O1-B2-C4-C5 -119°; B2-C4-C5-C6 58°; C4-C5-C6-C7 77°", "delta_e_kcal_per_mol": 4.43}

N[C@H]1CCC[C@H]1CO:

{"conformer": "1", "shape": "H9-N1-C2-C3 48°; C5-C6-C7-O8 180°; C6-C7-O8-H21 -55°; hydrogen bond O8-H···N1 1.98 Å", "delta_e_kcal_per_mol": 0.00}
{"conformer": "2", "shape": "H9-N1-C2-C3 -52°; C5-C6-C7-O8 174°; C6-C7-O8-H21 -65°; hydrogen bond O8-H···N1 2.10 Å", "delta_e_kcal_per_mol": 0.27}
{"conformer": "3", "shape": "H9-N1-C2-C3 51°; C5-C6-C7-O8 50°; C6-C7-O8-H21 54°; hydrogen bond O8-H···N1 2.00 Å", "delta_e_kcal_per_mol": 0.45}
{"conformer": "4", "shape": "H9-N1-C2-C3 59°; C5-C6-C7-O8 175°; C6-C7-O8-H21 174°", "delta_e_kcal_per_mol": 1.38}
{"conformer": "5", "shape": "H9-N1-C2-C3 -51°; C5-C6-C7-O8 61°; C6-C7-O8-H21 -176°", "delta_e_kcal_per_mol": 1.85}

N[C@H]1CCC[C@@H]1CO:

{"conformer": "1", "shape": "H9-N1-C2-C3 -51°; C5-C6-C7-O8 177°; C6-C7-O8-H21 42°; hydrogen bond O8-H···N1 2.04 Å", "delta_e_kcal_per_mol": 0.00}
{"conformer": "2", "shape": "H9-N1-C2-C3 60°; C5-C6-C7-O8 -179°; C6-C7-O8-H21 -58°", "delta_e_kcal_per_mol": 2.40}
{"conformer": "3", "shape": "H9-N1-C2-C3 66°; C5-C6-C7-O8 -177°; C6-C7-O8-H21 -179°", "delta_e_kcal_per_mol": 2.54}
{"conformer": "4", "shape": "H9-N1-C2-C3 -50°; C5-C6-C7-O8 -55°; C6-C7-O8-H21 -173°", "delta_e_kcal_per_mol": 3.11}
{"conformer": "5", "shape": "H9-N1-C2-C3 57°; C5-C6-C7-O8 -64°; C6-C7-O8-H21 68°", "delta_e_kcal_per_mol": 3.74}